# Isomers, computed (gas phase, 298.15 K)

## C5H9NO4S (±0.02 eV)

isomer: ΔH relative to the lowest isomer listed (eV)
CSCC(=O)C[C@H](O)[N+](=O)[O-]: 2.371
COC(=O)/C=N/CS(C)(=O)=O: 0.718
CS(=O)(=O)CO/C=C/C(N)=O: 0.509
CS(=O)(=O)CC(=O)C(=O)CN: 0.506
CS(=O)(=O)/C=N/CCC(=O)O: 0.213
CS(=O)(=O)COC(=O)/C=C\N: 0.035
CS(=O)(=O)C/N=C/CC(=O)O: 0.033
CC(=O)N/C=C\OS(C)(=O)=O: 0.000

## C4H5F3OS2 (±0.02 eV)

FC(F)(F)CC(=S)OCS: 0.546
O=C(CS)SCC(F)(F)F: 0.000

## C11H14N2S (±0.01 eV)

C#C[C@H]1C[C@H]2[C@H](C1)[C@H](N)SC[C@H]2C#N: 0.203
C#C[C@H]1C[C@H]2[C@@H](C1)[C@H](N)SC[C@H]2C#N: 0.042
C#C[C@H]1C[C@H]2[C@@H](C1)[C@H](C#N)CS[C@@H]2N: 0.026
C#C[C@H]1C[C@H]2[C@H](C1)[C@H](C#N)CS[C@@H]2N: 0.000

## C10H17NO (±0.01 eV)

C1C[C@H]2C[C@H]3CNC[C@@H]3[C@@H]2CO1: 0.853
C1C[C@H]2C[C@H]3CNC[C@@H]3[C@H]2CO1: 0.509
C1C[C@H]2C[C@H]3CNC[C@H]3[C@H]2CO1: 0.166
C1C[C@H]2C[C@H]3CNC[C@H]3[C@@H]2CO1: 0.000

## C7H13NO2 (±0.02 eV)

C=C(C)[C@H](CCOC)N=O: 2.728
COC/C=C/C=N/COC: 1.636
CN(C)C[C@H](C=O)[C@@H]1CO1: 1.572
CO/C=C\N(C)CC(C)=O: 1.023
C/N=C(\CCC(C)=O)OC: 0.000

## C10H17NOS (±0.01 eV)

C1C[C@H]2CO[C@H]3CCSC[C@H]3[C@@H]2N1: 0.403
C1C[C@H]2CO[C@H]3CCSC[C@H]3[C@H]2N1: 0.280
C1C[C@H]2CO[C@@H]3CCSC[C@H]3[C@H]2N1: 0.011
C1C[C@H]2CO[C@H]3CCSC[C@@H]3[C@H]2N1: 0.000

## C13H29N3OSi (±0.012 eV)

C[Si](C)(CCN)[C@H]1CCC[C@H]2[C@@H](CN)[C@@H](NO)[C@H]21: 0.207
C[Si](C)(CCN)[C@H]1CCC[C@H]2[C@H](CN)[C@H](NO)[C@@H]21: 0.170
C[Si](C)(CCN)[C@H]1CCC[C@H]2[C@@H](CN)[C@@H](NO)[C@@H]21: 0.051
C[Si](C)(CCN)[C@H]1CCC[C@H]2[C@H](CN)[C@H](NO)[C@H]21: 0.000

## C17H18O (±0.012 eV)

COc1cccc(/C=C\CCc2ccccc2)c1: 0.008
COc1cccc(/C=C/CCc2ccccc2)c1: 0.000